**Proton affinities, calculated (gas phase, 298.15 K, from a machine-learned potential, ±0.02 eV)**

NC(=S)CC=O

ion formed	atom	proton affinity (eV)
NC(=[SH+])CC=O	S	9.112

CCCN(C)C(=O)CO

ion formed	atom	proton affinity (eV)
CCCN(C)C(=[OH+])CO	O	9.543

Cc1nnnn1P(C)C

ion formed	atom	proton affinity (eV)
Cc1[nH+]nnn1P(C)C	N	9.476
Cc1n[nH+]nn1P(C)C	N	9.354
Cc1nnnn1[PH+](C)C	P	8.878
Cc1nn[nH+]n1P(C)C	N	8.765

NCC(O)C[N+](=O)[O-]

ion formed	atom	proton affinity (eV)
[NH3+]CC(O)C[N+](=O)[O-]	N	9.470

CNc1ccc(C)s1

ion formed	atom	proton affinity (eV)
C[NH2+]c1ccc(C)s1	N	9.374

O=C(NCF)NCCl

ion formed	atom	proton affinity (eV)
[OH+]=C(NCF)NCCl	O	8.941

CCNC(=O)OCCN

ion formed	atom	proton affinity (eV)
CCNC(=O)OCC[NH3+]	N	10.060

CSc1cocc1Cl

ion formed	atom	proton affinity (eV)
C[SH+]c1cocc1Cl	S	8.502

NS(=O)(=O)C1CNNC1

ion formed	atom	proton affinity (eV)
NS(=O)(=O)C1CN[NH2+]C1	N	9.510

CS(=O)(=O)CC(O)CN

ion formed	atom	proton affinity (eV)
CS(=O)(=O)CC(O)C[NH3+]	N	9.832

CC(C)(F)CC#N

ion formed	atom	proton affinity (eV)
CC(C)(F)CC#[NH+]	N	8.202